## Calculated conformers (isolated molecules, atoms numbered as in the SMILES, hydrogens last, machine-learned potential, ±0.4 kJ/mol)

### OCC[C@@H]1O[C@H]1[SiH3]

| conformer | shape | energy above the lowest (kJ/mol) |
| --- | --- | --- |
| 1 | H8-O1-C2-C3 54°; O1-C2-C3-C4 -67°; C2-C3-C4-O5 33°; hydrogen bond O1-H···O5 2.02 Å | 0.0 |
| 2 | H8-O1-C2-C3 -42°; O1-C2-C3-C4 70°; C2-C3-C4-O5 -66°; hydrogen bond O1-H···O5 2.09 Å | 0.6 |
| 3 | H8-O1-C2-C3 173°; O1-C2-C3-C4 -65°; C2-C3-C4-O5 -76° | 4.0 |
| 4 | H8-O1-C2-C3 180°; O1-C2-C3-C4 -64°; C2-C3-C4-O5 161° | 6.1 |
| 5 | H8-O1-C2-C3 85°; O1-C2-C3-C4 -62°; C2-C3-C4-O5 -70° | 6.2 |

### OCC[C@@H]1O[C@H]1c1ccccc1

| conformer | shape | energy above the lowest (kJ/mol) |
| --- | --- | --- |
| 1 | H13-O1-C2-C3 -44°; O1-C2-C3-C4 71°; C2-C3-C4-O5 -63°; O5-C6-C7-C8 20°; hydrogen bond O1-H···O5 2.08 Å | 0.0 |
| 2 | H13-O1-C2-C3 172°; O1-C2-C3-C4 -65°; C2-C3-C4-O5 -74°; O5-C6-C7-C8 21° | 3.8 |
| 3 | H13-O1-C2-C3 66°; O1-C2-C3-C4 -64°; C2-C3-C4-O5 162°; O5-C6-C7-C8 -163° | 5.1 |
| 4 | H13-O1-C2-C3 82°; O1-C2-C3-C4 -60°; C2-C3-C4-O5 -65°; O5-C6-C7-C8 -161° | 5.8 |
| 5 | H13-O1-C2-C3 178°; O1-C2-C3-C4 76°; C2-C3-C4-O5 48°; O5-C6-C7-C8 -163° | 5.8 |

### OCC[C@@H]1O[C@@H]1c1cccs1

| conformer | shape | energy above the lowest (kJ/mol) |
| --- | --- | --- |
| 1 | H12-O1-C2-C3 -51°; O1-C2-C3-C4 71°; C2-C3-C4-O5 -56°; O5-C6-C7-C8 -10°; hydrogen bond O1-H···O5 2.05 Å | 0.0 |
| 2 | H12-O1-C2-C3 -46°; O1-C2-C3-C4 72°; C2-C3-C4-O5 -61°; O5-C6-C7-C8 174°; hydrogen bond O1-H···O5 2.10 Å | 2.0 |
| 3 | H12-O1-C2-C3 -53°; O1-C2-C3-C4 -55°; C2-C3-C4-O5 171°; O5-C6-C7-C8 8° | 2.7 |
| 4 | H12-O1-C2-C3 175°; O1-C2-C3-C4 -64°; C2-C3-C4-O5 -74°; O5-C6-C7-C8 3° | 4.5 |
| 5 | H12-O1-C2-C3 70°; O1-C2-C3-C4 -59°; C2-C3-C4-O5 -6°; O5-C6-C7-C8 25°; hydrogen bond O1-H···O5 2.15 Å | 7.9 |

### OCC[C@@H]1O[C@H]1c1cccs1

| conformer | shape | energy above the lowest (kJ/mol) |
| --- | --- | --- |
| 1 | H12-O1-C2-C3 68°; O1-C2-C3-C4 -64°; C2-C3-C4-O5 162°; O5-C6-C7-C8 -160° | 0.0 |
| 2 | H12-O1-C2-C3 172°; O1-C2-C3-C4 -65°; C2-C3-C4-O5 -73°; O5-C6-C7-C8 15° | 0.5 |
| 3 | H12-O1-C2-C3 177°; O1-C2-C3-C4 -64°; C2-C3-C4-O5 161°; O5-C6-C7-C8 7° | 2.0 |
| 4 | H12-O1-C2-C3 82°; O1-C2-C3-C4 -62°; C2-C3-C4-O5 -68°; O5-C6-C7-C8 13° | 2.6 |
| 5 | H12-O1-C2-C3 -44°; O1-C2-C3-C4 71°; C2-C3-C4-O5 -64°; O5-C6-C7-C8 141°; hydrogen bond O1-H···O5 2.09 Å | 3.6 |